Conformers, calculated (isolated molecules, atoms numbered as in the SMILES, hydrogens last, machine-learned potential, ±0.4 kJ/mol)

**CCC[C@@H](O)Cc1ccccc1**

conformer	shape	relative energy (kJ/mol)
1	C1-C2-C3-C4 61°; C2-C3-C4-O5 56°; C3-C4-O5-H21 177°; C3-C4-C6-C7 -180°; C4-C6-C7-C8 -81°	0.00
2	C1-C2-C3-C4 -174°; C2-C3-C4-O5 172°; C3-C4-O5-H21 177°; C3-C4-C6-C7 -179°; C4-C6-C7-C8 -82°	1.08
3	C1-C2-C3-C4 -178°; C2-C3-C4-O5 62°; C3-C4-O5-H21 66°; C3-C4-C6-C7 -64°; C4-C6-C7-C8 93°	2.47
4	C1-C2-C3-C4 -58°; C2-C3-C4-O5 179°; C3-C4-O5-H21 179°; C3-C4-C6-C7 -179°; C4-C6-C7-C8 -82°	2.95
5	C1-C2-C3-C4 -176°; C2-C3-C4-O5 171°; C3-C4-O5-H21 62°; C3-C4-C6-C7 -62°; C4-C6-C7-C8 95°	3.08

**CCCC(O)O**

conformer	shape	relative energy (kJ/mol)
1	C1-C2-C3-C4 178°; C2-C3-C4-O5 63°; C3-C4-O5-H15 -179°; C3-C4-O6-H16 -56°	0.00
2	C1-C2-C3-C4 -179°; C2-C3-C4-O5 -60°; C3-C4-O5-H15 -58°; C3-C4-O6-H16 -180°	0.63
3	C1-C2-C3-C4 -179°; C2-C3-C4-O5 61°; C3-C4-O5-H15 180°; C3-C4-O6-H16 58°	2.15
4	C1-C2-C3-C4 -63°; C2-C3-C4-O5 -179°; C3-C4-O5-H15 -179°; C3-C4-O6-H16 -57°	2.43
5	C1-C2-C3-C4 82°; C2-C3-C4-O5 -66°; C3-C4-O5-H15 -180°; C3-C4-O6-H16 58°	5.88